# Computed conformers (gas phase, atoms numbered as in the SMILES, hydrogens last, ±0.4 kJ/mol)

## NCCC(=O)OCS

conformer: shape | relative energy (kJ/mol)
1: H9-N1-C2-C3 -168°; N1-C2-C3-C4 -65°; C2-C3-C4-O5 -5°; C3-C4-O6-C7 178°; C4-O6-C7-S8 -78° | 0.0
2: H9-N1-C2-C3 -167°; N1-C2-C3-C4 64°; C2-C3-C4-O5 52°; C3-C4-O6-C7 -180°; C4-O6-C7-S8 78° | 5.8
3: H9-N1-C2-C3 -67°; N1-C2-C3-C4 -55°; C2-C3-C4-O5 127°; C3-C4-O6-C7 179°; C4-O6-C7-S8 79° | 6.4
4: H9-N1-C2-C3 60°; N1-C2-C3-C4 -179°; C2-C3-C4-O5 9°; C3-C4-O6-C7 -178°; C4-O6-C7-S8 77° | 8.8
5: H9-N1-C2-C3 -74°; N1-C2-C3-C4 66°; C2-C3-C4-O5 3°; C3-C4-O6-C7 -180°; C4-O6-C7-S8 172° | 9.5

## NCCC(=O)OCc1ccccc1

1: H14-N1-C2-C3 -170°; N1-C2-C3-C4 -66°; C2-C3-C4-O5 -5°; C3-C4-O6-C7 177°; C4-O6-C7-C8 -85° | 0.0
2: H14-N1-C2-C3 -59°; N1-C2-C3-C4 -64°; C2-C3-C4-O5 -1°; C3-C4-O6-C7 179°; C4-O6-C7-C8 -83° | 2.9
3: H14-N1-C2-C3 -175°; N1-C2-C3-C4 177°; C2-C3-C4-O5 -6°; C3-C4-O6-C7 176°; C4-O6-C7-C8 -84° | 7.2
4: H14-N1-C2-C3 69°; N1-C2-C3-C4 179°; C2-C3-C4-O5 86°; C3-C4-O6-C7 173°; C4-O6-C7-C8 -85° | 9.0

## NCCOC(=O)CBr

1: H9-N1-C2-C3 -59°; N1-C2-C3-O4 57°; C2-C3-O4-C5 80°; C3-O4-C5-O6 7°; O4-C5-C7-Br8 74° | 0.0
2: H9-N1-C2-C3 -56°; N1-C2-C3-O4 62°; C2-C3-O4-C5 -174°; C3-O4-C5-O6 -4°; O4-C5-C7-Br8 -76° | 0.4
3: H9-N1-C2-C3 176°; N1-C2-C3-O4 64°; C2-C3-O4-C5 176°; C3-O4-C5-O6 2°; O4-C5-C7-Br8 76° | 0.7
4: H9-N1-C2-C3 77°; N1-C2-C3-O4 -180°; C2-C3-O4-C5 82°; C3-O4-C5-O6 4°; O4-C5-C7-Br8 80° | 3.3
5: H9-N1-C2-C3 -61°; N1-C2-C3-O4 -60°; C2-C3-O4-C5 -87°; C3-O4-C5-O6 3°; O4-C5-C7-Br8 79° | 3.7

## NCCOC(=O)CC(N)=O

1: H11-N1-C2-C3 -55°; N1-C2-C3-O4 -57°; C2-C3-O4-C5 94°; C3-O4-C5-O6 6°; O4-C5-C7-C8 82°; hydrogen bond N9-H···N1 2.06 Å | 0.0
2: H11-N1-C2-C3 -176°; N1-C2-C3-O4 -65°; C2-C3-O4-C5 179°; C3-O4-C5-O6 2°; O4-C5-C7-C8 -145°; hydrogen bond N9-H···O6 2.00 Å | 5.5
3: H11-N1-C2-C3 60°; N1-C2-C3-O4 62°; C2-C3-O4-C5 -176°; C3-O4-C5-O6 -1°; O4-C5-C7-C8 149°; hydrogen bond N9-H···O6 1.99 Å | 7.1
4: H11-N1-C2-C3 61°; N1-C2-C3-O4 60°; C2-C3-O4-C5 85°; C3-O4-C5-O6 1°; O4-C5-C7-C8 -144°; hydrogen bond N9-H···O6 2.01 Å | 8.7

## NCCOC(=O)CC=O

1: H10-N1-C2-C3 -53°; N1-C2-C3-O4 -62°; C2-C3-O4-C5 101°; C3-O4-C5-O6 5°; O4-C5-C7-C8 82° | 0.0
2: H10-N1-C2-C3 67°; N1-C2-C3-O4 -64°; C2-C3-O4-C5 -180°; C3-O4-C5-O6 1°; O4-C5-C7-C8 -172° | 4.2
3: H10-N1-C2-C3 -57°; N1-C2-C3-O4 63°; C2-C3-O4-C5 -178°; C3-O4-C5-O6 0°; O4-C5-C7-C8 172° | 5.4
4: H10-N1-C2-C3 -179°; N1-C2-C3-O4 -64°; C2-C3-O4-C5 -88°; C3-O4-C5-O6 0°; O4-C5-C7-C8 -168° | 5.7

## NCCOC(=O)CCCl

1: H10-N1-C2-C3 178°; N1-C2-C3-O4 60°; C2-C3-O4-C5 81°; C3-O4-C5-O6 4°; O4-C5-C7-C8 123° | 0.0
2: H10-N1-C2-C3 -177°; N1-C2-C3-O4 -65°; C2-C3-O4-C5 -179°; C3-O4-C5-O6 1°; O4-C5-C7-C8 179° | 0.7
3: H10-N1-C2-C3 62°; N1-C2-C3-O4 -59°; C2-C3-O4-C5 -81°; C3-O4-C5-O6 -4°; O4-C5-C7-C8 -39° | 1.1
4: H10-N1-C2-C3 65°; N1-C2-C3-O4 -64°; C2-C3-O4-C5 -174°; C3-O4-C5-O6 0°; O4-C5-C7-C8 -136° | 1.5
5: H10-N1-C2-C3 61°; N1-C2-C3-O4 62°; C2-C3-O4-C5 -178°; C3-O4-C5-O6 0°; O4-C5-C7-C8 179° | 1.7